Effects of one substituent (calculated, gas phase, 298.15 K, from a machine-learned potential, ±2 kJ/mol)

**Bond dissociation enthalpy**

substituent    molecule       product                 bond dissociation enthalpy (kJ/mol)
acetamido      CC(=O)NCSCC=O  CC(=O)NCS[CH]C=O + [H]  337
hydroxymethyl  O=CCSCCO       O=C[CH]SCCO + [H]       356
mercapto       O=CCSCS        O=C[CH]SCS + [H]        348
hydroxy        O=CCSCO        O=C[CH]SCO + [H]        334
methylthio     CSCSCC=O       CSCS[CH]C=O + [H]       349

substituent  molecule                  product                           bond dissociation enthalpy (kJ/mol)
amino        NCc1ccc(N)cc1             NCc1[c]cc(N)cc1 + [H]             469
nitro        NCc1ccc([N+](=O)[O-])cc1  NCc1[c]cc([N+](=O)[O-])cc1 + [H]  476
benzyl       NCc1ccc(Cc2ccccc2)cc1     NCc1[c]cc(Cc2ccccc2)cc1 + [H]     469
H            NCc1ccccc1                NCc1[c]cccc1 + [H]                470
carbamoyl    NCc1ccc(C(N)=O)cc1        NCc1[c]cc(C(N)=O)cc1 + [H]        471

**Deprotonation enthalpy**

substituent      molecule             product                  deprotonation enthalpy (kJ/mol)
methylsulfonyl   CS(=O)(=O)COCC(N)=O  CS(=O)(=O)CO[CH-]C(N)=O  1510
dimethylamino    CN(C)COCC(N)=O       CN(C)CO[CH-]C(N)=O       1566
methoxycarbonyl  COC(=O)COCC(N)=O     COC(=O)CO[CH-]C(N)=O     1561
methoxy          COCOCC(N)=O          COCO[CH-]C(N)=O          1568
bromo            NC(=O)COCBr          NC(=O)[CH-]OCBr          1529